# Electron affinities of radicals, computed (gas phase, 298.15 K, ±0.02 eV)

| radical | anion | electron affinity (eV) |
| --- | --- | --- |
| C#C[CH]C(=O)C(=CC=C)CCl | C#C[CH-]C(=O)C(=CC=C)CCl | 2.538 |
| [C]#CCC(=O)C(=CC=C)CCl | [C-]#CCC(=O)C(=CC=C)CCl | 3.430 |